Isomers (computed, isolated molecules, 298.15 K):

**C8H10F2O2S (±0.01 eV)**

{"isomer": "CS(=O)(=O)/C=C/C=C/C=C/C(F)F", "relative_enthalpy_ev": 0.000}
{"isomer": "CS(=O)(=O)/C=C/C=C\\C=C\\C(F)F", "relative_enthalpy_ev": 0.063}
{"isomer": "CS(=O)(=O)/C=C/C=C/C=C\\C(F)F", "relative_enthalpy_ev": 0.089}
{"isomer": "CS(=O)(=O)/C=C/C=C\\C=C/C(F)F", "relative_enthalpy_ev": 0.165}

**C16H24N4O2 (±0.014 eV)**

{"isomer": "CC[C@H](N)c1cc(C=O)c(CC(=O)[C@H]2C[C@@H](N(C)C)N2)cn1", "relative_enthalpy_ev": 0.000}
{"isomer": "CC[C@H](N)c1cc(C=O)c(CC(=O)[C@@H]2C[C@@H](N(C)C)N2)cn1", "relative_enthalpy_ev": 0.003}
{"isomer": "CC[C@H](N)c1cc(C=O)c(CC(=O)[C@H]2C[C@H](N(C)C)N2)cn1", "relative_enthalpy_ev": 0.101}
{"isomer": "CC[C@H](N)c1cc(C=O)c(CC(=O)[C@@H]2C[C@H](N(C)C)N2)cn1", "relative_enthalpy_ev": 0.106}

**C8H16N2O2S (±0.02 eV)**

{"isomer": "COC(=O)N1CC[C@H](N)C[C@H]1SC", "relative_enthalpy_ev": 0.000}
{"isomer": "NS(=O)(=O)[C@H]1C[C@@H]2CCCN[C@@H]2C1", "relative_enthalpy_ev": 0.316}
{"isomer": "NS(=O)(=O)[C@H]1CC[C@H]2NCCC[C@@H]21", "relative_enthalpy_ev": 0.380}
{"isomer": "CN(C)[C@H]1C[C@@H](S)[C@H](C(N)=O)CO1", "relative_enthalpy_ev": 0.422}
{"isomer": "NS(=O)(=O)[C@H]1C[C@H]2CCC[C@@H]2CN1", "relative_enthalpy_ev": 0.427}
{"isomer": "O=C[C@H]1C[C@@H](NCS)N[C@H]1CCO", "relative_enthalpy_ev": 1.245}
{"isomer": "NC[C@H]1NCO[C@H]2OCSCC[C@@H]21", "relative_enthalpy_ev": 1.306}
{"isomer": "CC(C)/C(=N\\O)[C@H]1C[C@H](NO)CS1", "relative_enthalpy_ev": 3.372}

**C12H17N3O2 (±0.012 eV)**

{"isomer": "Oc1ccnc(O[C@H]2CCN[C@H]3NCC[C@H]32)c1", "relative_enthalpy_ev": 0.000}
{"isomer": "Oc1ccnc(O[C@H]2CCN[C@@H]3NCC[C@@H]32)c1", "relative_enthalpy_ev": 0.022}
{"isomer": "Oc1ccnc(O[C@H]2CCN[C@H]3NCC[C@@H]32)c1", "relative_enthalpy_ev": 0.083}
{"isomer": "Oc1ccnc(O[C@H]2CCN[C@@H]3NCC[C@H]32)c1", "relative_enthalpy_ev": 0.133}

**C10H10F2O (±0.02 eV)**

{"isomer": "O=C(CCF)Cc1ccc(F)cc1", "relative_enthalpy_ev": 0.000}
{"isomer": "O[C@H](/C=C/c1ccccc1)C(F)F", "relative_enthalpy_ev": 0.226}
{"isomer": "FC(F)/C=C/COc1ccccc1", "relative_enthalpy_ev": 0.732}

**C16H20N4O (±0.013 eV)**

{"isomer": "CC(=O)N[C@]1(C[C@@H](C#N)c2cc[nH]c2)CCCC[C@H]1C#N", "relative_enthalpy_ev": 0.000}
{"isomer": "CC(=O)N[C@]1(C[C@H](C#N)c2cc[nH]c2)CCCC[C@H]1C#N", "relative_enthalpy_ev": 0.010}
{"isomer": "CC(=O)N[C@]1(C[C@@H](C#N)c2cc[nH]c2)CCCC[C@@H]1C#N", "relative_enthalpy_ev": 0.014}
{"isomer": "CC(=O)N[C@]1(C[C@H](C#N)c2cc[nH]c2)CCCC[C@@H]1C#N", "relative_enthalpy_ev": 0.069}